## Conformers of C1CC[C@H]2[C@@H](C1)[C@@H]2OCC1CCNCC1, calculated (isolated molecules, atoms numbered as in the SMILES, hydrogens last, ±0.1 kcal/mol)

conformer: shape | relative energy (kcal/mol)
1: C5-C7-O8-C9 -150°; C7-O8-C9-C10 -179°; O8-C9-C10-C11 -174° | 0.00
2: C5-C7-O8-C9 -144°; C7-O8-C9-C10 -67°; O8-C9-C10-C11 -56° | 0.62
3: C5-C7-O8-C9 81°; C7-O8-C9-C10 -178°; O8-C9-C10-C11 -62° | 0.72
4: C5-C7-O8-C9 80°; C7-O8-C9-C10 -174°; O8-C9-C10-C11 62° | 0.74
5: C5-C7-O8-C9 73°; C7-O8-C9-C10 69°; O8-C9-C10-C11 178° | 0.77